# Enthalpies of isomers (calculated, isolated molecules, 298.15 K)

## C12H17N3OS2 (±0.8 kcal/mol)

isomer,ΔH relative to the lowest isomer listed (kcal/mol)
O=C(Nc1cnc[nH]1)[C@]12CCCCC[C@@H]1SSC2,0.0
c1cc(NC[C@]23CCC[C@H]2[C@@H]2CNS[C@@H]2S3)on1,53.1
C[C@H](Oc1ncsn1)c1sncc1CC(C)(C)C,15.1

## C5H8N4O2 (±0.5 kcal/mol)

isomer,ΔH relative to the lowest isomer listed (kcal/mol)
CC(C)c1n[nH]nc1[N+](=O)[O-],83.0
CC(=O)N[C@H](N)c1ncon1,15.8
OCC/C(=N/O)n1nccn1,63.1
CN(C)c1cc([N+](=O)[O-])n[nH]1,87.6
[N-]=[N+]=N[C@H]1CCC[C@@H]1[N+](=O)[O-],99.3
O=C(CCO)Nc1nnc[nH]1,0.0

## C10H16OS (±0.2 kcal/mol)

isomer,ΔH relative to the lowest isomer listed (kcal/mol)
C1CC[C@]23CCO[C@@H]2CS[C@@H]3C1,7.9
C1CC[C@]23CCO[C@@H]2CS[C@H]3C1,35.7
C1CC[C@]23CCO[C@H]2CS[C@@H]3C1,0.0
C1CC[C@]23CCO[C@H]2CS[C@H]3C1,2.8

## C19H28N4O (±1 kcal/mol)

isomer,ΔH relative to the lowest isomer listed (kcal/mol)
CC(=O)[C@H](Nc1cncc2c1CCC2)C1C[C@H]2NCCCN[C@@H]2C1,0.0
O=Cc1cccc(/N=N/[C@H]2CNCC[C@H]2CNC2CCCCC2)c1,22.6

## C10H9ClN2 (±0.6 kcal/mol)

isomer,ΔH relative to the lowest isomer listed (kcal/mol)
N#CC[C@H]1N[C@H]1c1ccc(Cl)cc1,27.4
ClCc1ccc(-c2ccncc2)[nH]1,2.9
N#Cc1ccc(C(=N)CCCl)cc1,10.0
Nc1ccc(-c2ccc(Cl)cc2)[nH]1,0.0
C/N=C(\C#N)Cc1ccc(Cl)cc1,18.9

## C12H14ClF4N3O4 (±0.3 kcal/mol)

isomer,ΔH relative to the lowest isomer listed (kcal/mol)
CCN([C@@H](N)F)[C@H](O)c1c(C(F)(F)F)[nH]c(C(=O)OC(C)=O)c1Cl,0.0
CCN([C@H](N)F)[C@H](O)c1c(C(F)(F)F)[nH]c(C(=O)OC(C)=O)c1Cl,2.9

## C13H20NP (±0.2 kcal/mol)

isomer,ΔH relative to the lowest isomer listed (kcal/mol)
Cc1ccc(/C=C\N(C)CP(C)C)cc1,4.1
Cc1ccc(/C=C/N(C)CP(C)C)cc1,0.0

## C6H15N5O (±0.2 kcal/mol)

isomer,ΔH relative to the lowest isomer listed (kcal/mol)
CC(=O)N[C@H]1CC[C@@](N)(NN)N1,0.2
CC(=O)N[C@H]1CC[C@](N)(NN)N1,0.0